# Bond dissociation enthalpy by substituent, calculated (isolated molecules, 298.15 K, ±0.4 kcal/mol)

substituent	molecule	product	bond dissociation enthalpy (kcal/mol)
dimethylamino	CN(C)CN	CN(C)C[NH] + [H]	100.5
formyl	NCC=O	[NH]CC=O + [H]	100.8
carboxy	glycine, NCC(=O)O	[NH]CC(=O)O + [H]	100.9
fluoromethyl	NCCF	[NH]CCF + [H]	101.0
bromo	NCBr	[NH]CBr + [H]	104.2